Geometry (calculated, isolated molecules, Å, at the energy minimum)

17
C4H7BrN2O3
C 0.19 -1.09 -1.50
H 0.14 -1.42 2.52
N -1.05 1.17 -0.99
O 0.20 -1.87 -0.34
H -1.84 0.69 -1.41
H 0.89 0.71 -0.48
O -0.54 1.98 -2.06
C -0.39 -0.79 0.45
H -0.60 2.86 -1.70
Br -1.32 -1.53 -2.68
C 0.27 -0.65 1.77
C -0.05 0.20 -0.67
O 1.51 0.35 3.29
H -1.46 -0.95 0.56
N 0.98 0.39 2.00
H 2.01 1.17 3.33
H 1.07 -1.21 -2.11
SMILES: O/N=C/[C@@H]1O[C@@H](Br)[C@H]1NO

17
C4H7BrN2O3
O 1.38 3.38 -1.15
C -1.15 -0.77 1.28
N 0.66 2.21 -1.34
H -1.83 -1.60 1.12
C 0.38 1.66 -0.23
H -0.64 0.11 -1.27
O -1.54 0.41 0.61
O -0.54 -2.49 -0.86
Br -1.03 -0.55 3.21
C 0.20 -0.81 0.55
N 0.61 -1.96 -0.20
H 0.89 -2.69 0.45
C -0.36 0.38 -0.25
H -0.26 -2.55 -1.78
H 1.50 3.70 -2.05
H 0.68 2.10 0.72
H 1.03 -0.53 1.20
SMILES: O/N=C/[C@@H]1O[C@H](Br)[C@H]1NO

12
C4H4F2N2
H -1.67 1.41 0.45
C -0.59 1.45 0.50
C 1.29 -0.02 -0.24
N -0.03 0.24 0.02
C -0.72 -0.95 -0.17
F -0.21 1.68 1.78
H 0.10 -2.89 -0.80
F -0.13 2.48 -0.23
H -1.78 -1.03 -0.02
C 0.23 -1.85 -0.55
H 2.04 0.75 -0.16
N 1.48 -1.26 -0.59
SMILES: FC(F)n1ccnc1

31
C12H15NO3
H 3.47 0.63 -3.43
H 0.29 -0.50 1.90
H 3.40 1.64 2.13
H 3.19 2.21 -2.72
C -3.12 -2.16 0.80
H -5.15 -2.14 0.12
C -1.93 -1.45 0.93
O 3.49 0.59 -0.67
C 0.47 0.11 1.02
H -5.01 0.20 -0.72
H 0.77 1.92 2.11
C -1.85 -0.14 0.45
H 2.07 -1.15 0.33
C 1.13 -0.76 -0.05
C 2.60 0.57 -1.50
C 2.60 0.88 2.10
H -2.89 1.46 -0.50
H 0.68 0.05 -1.96
O 2.75 -0.20 2.63
C 2.76 1.22 -2.85
C -2.97 0.44 -0.14
H -3.17 -3.17 1.17
H 1.57 1.91 0.55
H -1.08 -1.93 1.40
C -4.15 -0.27 -0.26
O -0.75 0.66 0.53
H 1.83 1.29 -3.41
H 0.48 -1.60 -0.30
C -4.23 -1.58 0.21
N 1.41 -0.03 -1.28
C 1.33 1.29 1.41
SMILES: CC(=O)NC[C@@H](CC=O)Oc1ccccc1

35
C16H14N4O
C 1.17 0.65 1.78
H -0.99 -1.76 0.81
H -0.56 2.35 -1.25
C 0.12 -1.90 -2.85
C -3.14 -0.46 -3.93
C -0.23 -1.26 1.40
C -2.80 0.89 -1.68
C -1.75 0.00 -2.04
C 0.28 -1.87 2.53
C 1.23 -1.22 3.31
H 1.09 2.07 -0.69
H -0.16 2.62 0.45
H -0.08 -2.84 2.83
H 1.63 -1.69 4.20
C 0.22 0.01 1.01
C 0.34 -1.14 -1.69
C -1.00 -1.70 -3.62
C 0.03 1.99 -0.42
N -0.36 0.61 -0.12
C -0.57 -0.19 -1.27
C 2.69 0.71 3.76
H 4.34 3.14 4.07
N -3.89 1.07 -2.38
C 1.68 0.04 2.94
H -3.34 -0.98 -4.86
H 1.55 1.63 1.51
H 1.24 -1.30 -1.10
C -1.94 -0.74 -3.21
O 4.08 2.28 4.40
N -4.05 0.39 -3.56
H 0.86 -2.63 -3.15
H -2.74 1.45 -0.75
N 3.13 1.87 3.46
H 3.06 0.19 4.65
H -1.16 -2.27 -4.53
SMILES: CN(c1cccc(/C=N/O)c1)c1cccc2cnncc12

28
C13H14O
C -1.64 1.15 -1.53
C 1.69 -0.49 0.86
H -2.96 1.25 -3.27
H 3.19 -0.36 -0.66
C -0.76 0.25 1.97
C 2.99 -0.94 0.24
C -3.33 3.03 -2.05
H -2.62 1.05 0.29
H -3.84 3.55 -2.84
C 2.03 -3.27 0.09
C -1.68 0.88 -0.23
H 0.83 0.06 -1.02
H -2.85 3.63 -1.29
C -2.80 1.67 -2.28
H 3.81 -0.73 0.93
H 2.14 -4.31 -0.20
C 3.02 -2.40 -0.11
H 1.10 -2.97 0.54
O -4.01 1.88 -1.54
C 0.66 -0.01 0.05
H 2.28 -0.97 2.86
H 3.94 -2.75 -0.57
C 0.26 -0.23 2.79
H -1.71 0.53 2.40
C 1.48 -0.59 2.23
H -0.74 1.00 -2.12
C -0.57 0.37 0.59
H 0.11 -0.31 3.85
SMILES: C=CCc1cccc(/C=C/[C@@H]2CO2)c1